## Conformers (computed, isolated molecules, atoms numbered as in the SMILES, hydrogens last, ±0.004 eV)

### N[C@H]1N[C@H]1CCl

| conformer | shape | energy above the lowest (eV) |
| --- | --- | --- |
| 1 | H7-N1-C2-N3 -146°; N3-C4-C5-Cl6 155° | 0.000 |
| 2 | H7-N1-C2-N3 -133°; N3-C4-C5-Cl6 152° | 0.004 |
| 3 | H7-N1-C2-N3 92°; N3-C4-C5-Cl6 -85° | 0.024 |
| 4 | H7-N1-C2-N3 -39°; N3-C4-C5-Cl6 162° | 0.032 |
| 5 | H7-N1-C2-N3 -159°; N3-C4-C5-Cl6 -73° | 0.057 |

13
N[C@H]1N[C@H]1CCl conformer 1, 0.000 eV
N -0.633 0.321 1.448
C -1.082 0.034 0.118
N -0.785 1.029 -0.921
C -0.052 -0.252 -0.898
C 1.391 -0.262 -0.509
Cl 1.835 -1.877 0.135
H -0.375 -0.531 1.929
H -1.363 0.770 1.983
H -2.055 -0.428 -0.008
H -0.200 1.739 -0.488
H -0.310 -0.917 -1.711
H 1.590 0.454 0.281
H 2.040 -0.080 -1.360

13
N[C@H]1N[C@H]1CCl conformer 2, 0.004 eV
N 0.276 1.592 -0.864
C 0.770 0.771 0.198
N -0.136 0.597 1.324
C 0.253 -0.582 0.527
C -0.858 -1.192 -0.261
Cl -0.200 -1.990 -1.724
H 0.426 1.160 -1.766
H -0.714 1.754 -0.741
H 1.813 0.944 0.429
H 0.363 0.620 2.204
H 0.953 -1.283 0.964
H -1.387 -1.954 0.302
H -1.560 -0.436 -0.594

13
N[C@H]1N[C@H]1CCl conformer 3, 0.024 eV
N -0.155 -1.188 -1.390
C 0.733 -0.675 -0.398
N 1.036 0.762 -0.370
C 0.266 0.152 0.731
C -1.158 0.580 0.855
Cl -1.271 2.095 1.801
H 0.373 -1.490 -2.198
H -0.780 -0.460 -1.710
H 1.544 -1.359 -0.183
H 1.991 0.941 -0.085
H 0.772 0.018 1.680
H -1.751 -0.163 1.381
H -1.601 0.788 -0.112

13
N[C@H]1N[C@H]1CCl conformer 4, 0.032 eV
N -0.762 1.559 0.491
C -0.963 0.367 -0.257
N -0.080 0.052 -1.400
C -0.053 -0.787 -0.184
C 1.245 -0.751 0.560
Cl 1.025 -1.346 2.230
H 0.222 1.754 0.613
H -1.159 2.348 -0.001
H -2.012 0.135 -0.383
H -0.590 -0.415 -2.140
H -0.505 -1.770 -0.233
H 1.977 -1.398 0.085
H 1.654 0.251 0.618

### N[C@H]1N[C@@H]1CCl

| conformer | shape | energy above the lowest (eV) |
| --- | --- | --- |
| 1 | H7-N1-C2-N3 -148°; N3-C4-C5-Cl6 -156° | 0.000 |
| 2 | H7-N1-C2-N3 92°; N3-C4-C5-Cl6 84° | 0.042 |
| 3 | H7-N1-C2-N3 -36°; N3-C4-C5-Cl6 74° | 0.052 |
| 4 | H7-N1-C2-N3 -49°; N3-C4-C5-Cl6 -160° | 0.078 |
| 5 | H7-N1-C2-N3 -45°; N3-C4-C5-Cl6 85° | 0.080 |

13
N[C@H]1N[C@@H]1CCl conformer 1, 0.000 eV
N 0.139 0.487 -1.953
C 0.573 0.184 -0.622
N 0.460 1.259 0.370
C -0.469 0.115 0.413
C -0.303 -0.764 1.609
Cl -0.927 -2.406 1.262
H -0.238 -0.336 -2.403
H 0.910 0.818 -2.516
H 1.463 -0.422 -0.490
H -0.014 2.035 -0.081
H -1.484 0.280 0.076
H 0.746 -0.861 1.871
H -0.857 -0.390 2.464

13
N[C@H]1N[C@@H]1CCl conformer 2, 0.042 eV
N -1.675 -0.904 0.773
C -0.585 0.022 0.688
N 0.755 -0.503 0.954
C 0.367 -0.176 -0.424
C 1.078 0.983 -1.037
Cl 2.646 0.466 -1.727
H -2.065 -0.913 1.706
H -2.418 -0.648 0.137
H -0.729 1.027 1.073
H 0.672 -1.505 1.085
H 0.147 -1.004 -1.086
H 1.297 1.737 -0.288
H 0.510 1.419 -1.854

13
N[C@H]1N[C@@H]1CCl conformer 3, 0.052 eV
N 0.747 1.755 -1.039
C 0.292 0.432 -0.774
N 1.167 -0.505 -0.050
C -0.055 0.010 0.593
C -1.220 -0.898 0.800
Cl -0.906 -2.056 2.132
H 1.307 2.085 -0.264
H 1.345 1.759 -1.855
H -0.305 0.024 -1.579
H 1.015 -1.462 -0.356
H 0.144 0.696 1.407
H -1.417 -1.494 -0.088
H -2.115 -0.347 1.072

13
N[C@H]1N[C@@H]1CCl conformer 4, 0.078 eV
N 1.137 0.214 -1.694
C 0.794 -0.196 -0.376
N 0.786 0.726 0.784
C -0.483 0.219 0.212
C -1.247 -0.672 1.137
Cl -2.411 -1.675 0.225
H 0.648 1.052 -1.973
H 2.131 0.371 -1.789
H 1.177 -1.176 -0.126
H 0.945 1.671 0.453
H -1.085 0.905 -0.373
H -1.819 -0.097 1.860
H -0.573 -1.342 1.661

### N[C@H]1N[C@H]1CO

| conformer | shape | energy above the lowest (eV) |
| --- | --- | --- |
| 1 | H7-N1-C2-N3 -42°; N3-C4-C5-O6 24°; C4-C5-O6-H14 -35°; hydrogen bond N1-H···O6 2.18 Å; hydrogen bond O6-H···N3 2.10 Å | 0.000 |
| 2 | H7-N1-C2-N3 83°; N3-C4-C5-O6 25°; C4-C5-O6-H14 52°; hydrogen bond N3-H···O6 2.30 Å; hydrogen bond O6-H···N1 1.98 Å | 0.063 |
| 3 | H7-N1-C2-N3 -31°; N3-C4-C5-O6 -65°; C4-C5-O6-H14 52° | 0.105 |
| 4 | H7-N1-C2-N3 -163°; N3-C4-C5-O6 30°; C4-C5-O6-H14 36°; hydrogen bond O6-H···N1 1.98 Å | 0.148 |

14
N[C@H]1N[C@H]1CO conformer 1, 0.000 eV
N -1.635 0.780 -0.195
C -0.585 0.231 -0.976
N 0.819 0.689 -0.800
C 0.418 -0.680 -0.407
C 0.525 -0.943 1.079
O 0.449 0.253 1.828
H -1.343 0.892 0.767
H -1.919 1.680 -0.555
H -0.879 0.043 -2.000
H 1.321 0.688 -1.678
H 0.749 -1.501 -1.031
H 1.471 -1.457 1.277
H -0.287 -1.590 1.409
H 0.896 0.916 1.283

14
N[C@H]1N[C@H]1CO conformer 2, 0.063 eV
N -0.408 0.224 -1.532
C 0.809 0.356 -0.765
N 0.817 1.293 0.360
C 0.808 -0.152 0.622
C -0.427 -0.791 1.224
O -1.616 -0.079 0.966
H -0.466 0.961 -2.224
H -0.406 -0.653 -2.037
H 1.739 0.357 -1.321
H -0.135 1.620 0.507
H 1.740 -0.536 1.017
H -0.499 -1.826 0.869
H -0.314 -0.825 2.306
H -1.640 0.051 0.006

14
N[C@H]1N[C@H]1CO conformer 3, 0.105 eV
N 0.811 1.343 -1.202
C 0.959 0.750 0.084
N -0.176 0.743 1.026
C 0.332 -0.531 0.454
C -0.668 -1.241 -0.411
O -1.782 -1.657 0.357
H -0.142 1.251 -1.526
H 1.004 2.334 -1.145
H 1.936 0.943 0.509
H 0.144 0.855 1.980
H 0.886 -1.176 1.125
H -0.229 -2.140 -0.839
H -0.990 -0.601 -1.237
H -2.085 -0.873 0.825

14
N[C@H]1N[C@H]1CO conformer 4, 0.148 eV
N -0.637 -1.482 0.414
C 0.634 -0.812 0.332
N 0.975 -0.357 -1.012
C 0.664 0.635 0.025
C -0.582 1.476 -0.143
O -1.628 0.855 -0.843
H -0.951 -1.533 1.374
H -0.563 -2.426 0.060
H 1.448 -1.211 0.929
H 1.974 -0.420 -1.158
H 1.497 1.185 0.450
H -0.318 2.380 -0.693
H -0.905 1.790 0.859
H -1.608 -0.080 -0.594

### N[C@H]1N[C@H]1F

| conformer | shape | energy above the lowest (eV) |
| --- | --- | --- |
| 1 | H6-N1-C2-N3 -47° | 0.000 |
| 2 | H6-N1-C2-N3 -51° | 0.081 |
| 3 | H6-N1-C2-N3 160° | 0.109 |

10
N[C@H]1N[C@H]1F conformer 1, 0.000 eV
N -1.396 -0.591 0.277
C -0.249 0.225 0.442
N 1.104 -0.374 0.242
C 0.584 0.556 -0.715
F 0.261 0.007 -1.919
H -1.319 -1.132 -0.573
H -1.492 -1.236 1.049
H -0.344 0.969 1.221
H 1.817 0.048 0.824
H 1.035 1.529 -0.848

10
N[C@H]1N[C@H]1F conformer 2, 0.081 eV
N -1.159 -0.574 0.632
C 0.207 -0.193 0.600
N 1.098 -0.383 -0.591
C 0.598 0.925 -0.263
F -0.397 1.429 -1.060
H -1.669 -0.218 -0.163
H -1.272 -1.575 0.687
H 0.728 -0.352 1.533
H 0.561 -0.759 -1.365
H 1.305 1.700 -0.010

10
N[C@H]1N[C@H]1F conformer 3, 0.109 eV
N 1.227 -0.088 0.693
C -0.198 -0.091 0.588
N -0.866 1.076 -0.019
C -0.817 -0.163 -0.746
F 0.079 -0.250 -1.782
H 1.535 -0.753 1.385
H 1.659 -0.321 -0.192
H -0.707 -0.484 1.455
H -0.167 1.722 -0.371
H -1.745 -0.647 -1.011